Effects of one substituent (calculated, gas phase)

**Length of the C:N bond**

substituent	molecule	length of the C:N bond (Å)
fluoro	C#Cc1cc(F)no1	1.301
nitro	C#Cc1cc([N+](=O)[O-])no1	1.306
hydroxy	C#Cc1cc(O)no1	1.307
bromo	C#Cc1cc(Br)no1	1.307
methylsulfonyl	C#Cc1cc(S(C)(=O)=O)no1	1.307
chloro	C#Cc1cc(Cl)no1	1.308
trifluoromethyl	C#Cc1cc(C(F)(F)F)no1	1.308
H	C#Cc1ccno1	1.308
acetoxy	C#Cc1cc(OC(C)=O)no1	1.309
aminomethyl	C#Cc1cc(CN)no1	1.310
isopropyl	C#Cc1cc(C(C)C)no1	1.310
tert-butyl	C#Cc1cc(C(C)(C)C)no1	1.310
hydroxymethyl	C#Cc1cc(CO)no1	1.310
ethyl	C#Cc1cc(CC)no1	1.310
methyl	C#Cc1cc(C)no1	1.310
benzyl	C#Cc1cc(Cc2ccccc2)no1	1.310
methoxy	C#Cc1cc(OC)no1	1.310
carboxy	C#Cc1cc(C(=O)O)no1	1.310
carbamoyl	C#Cc1cc(C(N)=O)no1	1.311
mercapto	C#Cc1cc(S)no1	1.311
cyclopropyl	C#Cc1cc(C2CC2)no1	1.311
amino	C#Cc1cc(N)no1	1.311
acetamido	C#Cc1cc(NC(C)=O)no1	1.313
methylthio	C#Cc1cc(SC)no1	1.313
methoxycarbonyl	C#Cc1cc(C(=O)OC)no1	1.313
acetyl	C#Cc1cc(C(C)=O)no1	1.313
formyl	C#Cc1cc(C=O)no1	1.314
phenyl	C#Cc1cc(-c2ccccc2)no1	1.315
vinyl	C#Cc1cc(C=C)no1	1.315
cyano	C#Cc1cc(C#N)no1	1.316
ethynyl	C#Cc1cc(C#C)on1	1.318
dimethylamino	C#Cc1cc(N(C)C)no1	1.318

**Length of the C=O bond**

substituent	molecule	length of the C=O bond (Å)
trifluoromethoxy	O=C(F)COC(F)(F)F	1.175
fluoro	O=C(F)CF	1.176
ethynyl	C#CCC(=O)F	1.178
nitro	O=C(F)C[N+](=O)[O-]	1.179
trifluoromethyl	O=C(F)CC(F)(F)F	1.180
4-nitrophenyl	O=C(F)Cc1ccc([N+](=O)[O-])cc1	1.180
carboxy	O=C(O)CC(=O)F	1.180
vinyl	C=CCC(=O)F	1.181
difluoromethyl	O=C(F)CC(F)F	1.181
propynyl	CC#CCC(=O)F	1.181
isopropenyl	C=C(C)CC(=O)F	1.181
4-cyanophenyl	N#Cc1ccc(CC(=O)F)cc1	1.181
H	CC(=O)F	1.181
dimethylamino	CN(C)CC(=O)F	1.181
chloro	O=C(F)CCl	1.181
bromo	O=C(F)CBr	1.181
4-chlorophenyl	O=C(F)Cc1ccc(Cl)cc1	1.182
formyl	O=CCC(=O)F	1.182
methyl	CCC(=O)F	1.182
carboxymethyl	O=C(O)CCC(=O)F	1.182
benzyl	O=C(F)CCc1ccccc1	1.182
cyclobutyl	O=C(F)CC1CCC1	1.182
4-methylphenyl	Cc1ccc(CC(=O)F)cc1	1.182
isopropyl	CC(C)CC(=O)F	1.182
propargyl	C#CCCC(=O)F	1.182
allyl	C=CCCC(=O)F	1.182
4-aminophenyl	Nc1ccc(CC(=O)F)cc1	1.183
chloromethyl	O=C(F)CCCl	1.183
aminomethyl	NCCC(=O)F	1.183
methoxymethyl	COCCC(=O)F	1.183
acetamido	CC(=O)NCC(=O)F	1.183
tert-butyl	CC(C)(C)CC(=O)F	1.183
2-hydroxyethyl	O=C(F)CCCO	1.183
hydroxy	O=C(F)CO	1.184
methylsulfonyl	CS(=O)(=O)CC(=O)F	1.184
methylthio	CSCC(=O)F	1.184
dimethylphosphino	CP(C)CC(=O)F	1.184
carbamoyl	NC(=O)CC(=O)F	1.185
hydroxymethyl	O=C(F)CCO	1.186
dihydroxyboryl	O=C(F)CB(O)O	1.190

substituent	molecule	length of the C=O bond (Å)
cyano	CNC(=O)c1cccc(C#N)c1	1.220
chloro	CNC(=O)c1cccc(Cl)c1	1.220
nitro	CNC(=O)c1cccc([N+](=O)[O-])c1	1.220
fluoro	CNC(=O)c1cccc(F)c1	1.220
trifluoromethyl	CNC(=O)c1cccc(C(F)(F)F)c1	1.220
bromo	CNC(=O)c1cccc(Br)c1	1.220
methylsulfonyl	CNC(=O)c1cccc(S(C)(=O)=O)c1	1.220
ethynyl	C#Cc1cccc(C(=O)NC)c1	1.220
acetoxy	CNC(=O)c1cccc(OC(C)=O)c1	1.220
H	CNC(=O)c1ccccc1	1.220
mercapto	CNC(=O)c1cccc(S)c1	1.220
phenyl	CNC(=O)c1cccc(-c2ccccc2)c1	1.220
vinyl	C=Cc1cccc(C(=O)NC)c1	1.221
ethyl	CCc1cccc(C(=O)NC)c1	1.221
methyl	CNC(=O)c1cccc(C)c1	1.221
benzyl	CNC(=O)c1cccc(Cc2ccccc2)c1	1.221
isopropyl	CNC(=O)c1cccc(C(C)C)c1	1.221
formyl	CNC(=O)c1cccc(C=O)c1	1.221
carboxy	CNC(=O)c1cccc(C(=O)O)c1	1.221
methoxycarbonyl	CNC(=O)c1cccc(C(=O)OC)c1	1.221
carbamoyl	CNC(=O)c1cccc(C(N)=O)c1	1.221
hydroxymethyl	CNC(=O)c1cccc(CO)c1	1.221
tert-butyl	CNC(=O)c1cccc(C(C)(C)C)c1	1.221
methylthio	CNC(=O)c1cccc(SC)c1	1.221
hydroxy	CNC(=O)c1cccc(O)c1	1.221
cyclopropyl	CNC(=O)c1cccc(C2CC2)c1	1.221
amino	CNC(=O)c1cccc(N)c1	1.221
acetyl	CNC(=O)c1cccc(C(C)=O)c1	1.221
methoxy	CNC(=O)c1cccc(OC)c1	1.221
dimethylamino	CNC(=O)c1cccc(N(C)C)c1	1.221
aminomethyl	CNC(=O)c1cccc(CN)c1	1.222
acetamido	CNC(=O)c1cccc(NC(C)=O)c1	1.222